Tautomers (computed, isolated molecules, 298.15 K, ±1.5 kJ/mol)

| tautomer A | tautomer B | ΔH (A to B) (kJ/mol) | ΔG (A to B) (kJ/mol) |
| --- | --- | --- | --- |
| C=C(O)C(O)C(C)O | CC(=O)C(O)C(C)O | -51 | -54 |
| CC(O)=C(O)C(C)O | CC(=O)C(O)C(C)O | -47 | -46 |
| CC(O)C(=O)C(C)O | CC(=O)C(O)C(C)O | -11 | -13 |